Electron affinities of radicals (calculated, isolated molecules, 298.15 K, from a machine-learned potential, ±2 kJ/mol)

| radical | anion | electron affinity (kJ/mol) |
| --- | --- | --- |
| [CH2]C(=O)N(C)CCC(C)=O | [CH2-]C(=O)N(C)CCC(C)=O | 172.7 |
| CC(=O)CC(=O)N(C)C[NH] | CC(=O)CC(=O)N(C)C[NH-] | 177.4 |
| [CH2]C(=O)NCN(C)C(=O)CC(C)=O | [CH2-]C(=O)NCN(C)C(=O)CC(C)=O | 199.8 |
| CC(=O)CCC(=O)N(C)C[CH]C#N | CC(=O)CCC(=O)N(C)C[CH-]C#N | 202.3 |
| [CH2]C(=O)CCN(C)C(C)=O | [CH2-]C(=O)CCN(C)C(C)=O | 211.6 |
| [CH2]C(=O)CC(=O)N(C)C[SiH3] | [CH2-]C(=O)CC(=O)N(C)C[SiH3] | 214.6 |
| CC(=O)CC(=O)N(C)[CH]S(C)=O | CC(=O)CC(=O)N(C)[CH-]S(C)=O | 217.5 |
| CC(=O)C[CH]C(=O)N(C)CCC#N | CC(=O)C[CH-]C(=O)N(C)CCC#N | 221.6 |
| CC(=O)[CH]CN(C)C(C)=O | CC(=O)[CH-]CN(C)C(C)=O | 221.7 |
| [CH2]C(=O)CC(=O)N(C)CS | [CH2-]C(=O)CC(=O)N(C)CS | 224.5 |
| [CH2]C(=O)CC(=O)N(C)CN | [CH2-]C(=O)CC(=O)N(C)CN | 228.1 |
| [CH2]C(=O)CC(=O)N(C)CF | [CH2-]C(=O)CC(=O)N(C)CF | 229.1 |
| [CH2]C(=O)CCC(=O)N(C)CCC#N | [CH2-]C(=O)CCC(=O)N(C)CCC#N | 230.7 |
| [CH2]S(=O)CN(C)C(=O)CC(C)=O | [CH2-]S(=O)CN(C)C(=O)CC(C)=O | 231.7 |
| [CH2]C(=O)CC(=O)N(C)CCl | [CH2-]C(=O)CC(=O)N(C)CCl | 237.3 |
| [CH2]C(=O)CC(=O)N(C)CS(C)=O | [CH2-]C(=O)CC(=O)N(C)CS(C)=O | 246.9 |
| CC(=O)[CH]CC(=O)N(C)CCC#N | CC(=O)[CH-]CC(=O)N(C)CCC#N | 248.7 |
| CC(=O)CC(=O)N(C)[CH]S(C)(=O)=O | CC(=O)CC(=O)N(C)[CH-]S(C)(=O)=O | 253.3 |
| CC(=O)[CH]C(=O)N(C)C[SiH3] | CC(=O)[CH-]C(=O)N(C)C[SiH3] | 256.0 |
| [CH2]C(=O)CC(=O)N(C)C[N+](=O)[O-] | [CH2-]C(=O)CC(=O)N(C)C[N+](=O)[O-] | 256.3 |
| [CH2]C(=O)CC(=O)N(C)CS(C)(=O)=O | [CH2-]C(=O)CC(=O)N(C)CS(C)(=O)=O | 256.5 |
| [CH2]S(=O)(=O)CN(C)C(=O)CC(C)=O | [CH2-]S(=O)(=O)CN(C)C(=O)CC(C)=O | 256.7 |
| [CH2]C(=O)CC(=O)N(C)CO | [CH2-]C(=O)CC(=O)N(C)CO | 258.9 |
| CC(=O)[CH]C(=O)N(C)CN | CC(=O)[CH-]C(=O)N(C)CN | 260.3 |
| [CH2]C(=O)CC(=O)N(C)CNC(C)=O | [CH2-]C(=O)CC(=O)N(C)CNC(C)=O | 269.4 |
| CC(=O)[CH]C(=O)N(C)CS | CC(=O)[CH-]C(=O)N(C)CS | 274.6 |
| CC(=O)[CH]C(=O)N(C)CF | CC(=O)[CH-]C(=O)N(C)CF | 275.2 |
| CC(=O)CC(=O)N(C)C[S] | CC(=O)CC(=O)N(C)C[S-] | 275.5 |
| CC(=O)[CH]C(=O)N(C)CNC(C)=O | CC(=O)[CH-]C(=O)N(C)CNC(C)=O | 279.5 |
| CC(=O)[CH]C(=O)N(C)CO | CC(=O)[CH-]C(=O)N(C)CO | 280.2 |
| CC(=O)[CH]C(=O)N(C)CCl | CC(=O)[CH-]C(=O)N(C)CCl | 287.5 |
| CC(=O)CC(=O)N(C)C[O] | CC(=O)CC(=O)N(C)C[O-] | 288.0 |
| CC(=O)[CH]C(=O)N(C)CS(C)=O | CC(=O)[CH-]C(=O)N(C)CS(C)=O | 291.4 |
| CC(=O)[CH]C(=O)N(C)C[N+](=O)[O-] | CC(=O)[CH-]C(=O)N(C)C[N+](=O)[O-] | 298.7 |
| CC(=O)[CH]C(=O)N(C)CS(C)(=O)=O | CC(=O)[CH-]C(=O)N(C)CS(C)(=O)=O | 305.4 |
| CC(=O)CC(=O)N(C)C[N]C(C)=O | CC(=O)CC(=O)N(C)C[N-]C(C)=O | 331.9 |